**Conformers, calculated (isolated molecules, atoms numbered as in the SMILES, hydrogens last, machine-learned potential, ±0.4 kJ/mol)**

CN(C)[C@]1(F)CC[C@]2(/C(=C\[C@H]3N[C@@H]3F)C(N)=O)S[C@@H]2C1:

conformer: shape | energy above the lowest (kJ/mol)
1: C1-N2-C4-F5 -67°; C7-C8-C9-C10 -89°; C9-C10-C11-N12 168°; C8-C9-C15-N16 -8°; C9-C15-N16-H35 -173° | 0.00
2: C1-N2-C4-F5 -66°; C7-C8-C9-C10 -82°; C9-C10-C11-N12 -63°; C8-C9-C15-N16 -15°; C9-C15-N16-H35 -14° | 3.27
3: C1-N2-C4-F5 -60°; C7-C8-C9-C10 -100°; C9-C10-C11-N12 52°; C8-C9-C15-N16 -150°; C9-C15-N16-H35 173° | 8.50
4: C1-N2-C4-F5 -72°; C7-C8-C9-C10 -105°; C9-C10-C11-N12 169°; C8-C9-C15-N16 -163°; C9-C15-N16-H35 174° | 9.46
5: C1-N2-C4-F5 46°; C7-C8-C9-C10 112°; C9-C10-C11-N12 -124°; C8-C9-C15-N16 -24°; C9-C15-N16-H35 -21° | 11.99

CN(C)[C@]1(F)CCCCN[C@@H]1NCc1cccc(OC(F)(F)F)c1:

1: C1-N2-C4-F5 -79°; N10-C11-N12-C13 51°; C11-N12-C13-C14 177°; N12-C13-C14-C15 -52°; C17-C18-O19-C20 -92° | 0.00
2: C1-N2-C4-F5 -70°; N10-C11-N12-C13 49°; C11-N12-C13-C14 176°; N12-C13-C14-C15 147°; C17-C18-O19-C20 -1° | 2.00
3: C1-N2-C4-F5 -52°; N10-C11-N12-C13 166°; C11-N12-C13-C14 -54°; N12-C13-C14-C15 151°; C17-C18-O19-C20 -91° | 2.94
4: C1-N2-C4-F5 69°; N10-C11-N12-C13 69°; C11-N12-C13-C14 59°; N12-C13-C14-C15 -99°; C17-C18-O19-C20 97°; hydrogen bond N12-H···N2 2.19 Å | 3.73
5: C1-N2-C4-F5 71°; N10-C11-N12-C13 75°; C11-N12-C13-C14 180°; N12-C13-C14-C15 45°; C17-C18-O19-C20 5°; hydrogen bond N12-H···N2 2.20 Å | 4.34

CN(C)[C@]1(F)NCC[C@H]([N+](=O)[O-])[C@H]1F:

1: C1-N2-C4-F5 -176°; C8-C9-N10-O11 -75°; N2 on C4 equatorial; F5 on C4 axial; N10 on C9 equatorial; F14 on C13 equatorial | 0.00
2: C1-N2-C4-F5 -77°; C8-C9-N10-O11 -75°; N2 on C4 equatorial; F5 on C4 axial; N10 on C9 equatorial; F14 on C13 equatorial | 7.61
3: C1-N2-C4-F5 -54°; C8-C9-N10-O11 6°; N2 on C4 axial; F5 on C4 equatorial; N10 on C9 axial; F14 on C13 axial | 8.64
4: C1-N2-C4-F5 49°; C8-C9-N10-O11 -79°; N2 on C4 equatorial; F5 on C4 axial; N10 on C9 equatorial; F14 on C13 equatorial | 11.62
5: C1-N2-C4-F5 -162°; C8-C9-N10-O11 -75°; N2 on C4 equatorial; F5 on C4 axial; N10 on C9 equatorial; F14 on C13 equatorial | 21.56

CN(C)[C@]1(F)NCC[C@@H]([N+](=O)[O-])[C@H]1F:

1: C1-N2-C4-F5 62°; C8-C9-N10-O11 180°; N2 on C4 axial; F5 on C4 equatorial; N10 on C9 equatorial; F14 on C13 axial | 0.00
2: C1-N2-C4-F5 67°; C8-C9-N10-O11 11° | 26.74
3: C1-N2-C4-F5 -75°; C8-C9-N10-O11 25°; N2 on C4 equatorial; F5 on C4 axial; N10 on C9 axial; F14 on C13 equatorial | 30.84

CN(C)[C@]1(F)NCC[C@@H]([N+](=O)[O-])[C@@H]1F:

1: C1-N2-C4-F5 172°; C8-C9-N10-O11 -4°; N2 on C4 equatorial; F5 on C4 axial; N10 on C9 axial; F14 on C13 axial | 0.00
2: C1-N2-C4-F5 -60°; C8-C9-N10-O11 -4°; N2 on C4 equatorial; F5 on C4 axial; N10 on C9 axial; F14 on C13 axial | 6.33
3: C1-N2-C4-F5 171°; C8-C9-N10-O11 83° | 14.20
4: C1-N2-C4-F5 -57°; C8-C9-N10-O11 -90° | 17.67
5: C1-N2-C4-F5 -178°; C8-C9-N10-O11 65° | 18.87

CN(C)[C@]1(F)OCCS1:

1: C1-N2-C4-F5 -58° | 0.00
2: C1-N2-C4-F5 177° | 4.12
3: C1-N2-C4-F5 64° | 5.52